# Computed enthalpies of isomers (gas phase, 298.15 K)

## C14H26N4S2Si (±4 kJ/mol)

isomer	enthalpy above the lowest of these (kJ/mol)
C[Si](C)(C)c1nsnc1N[C@@H]1CC[C@@H]2NCCCC[C@H]2S1	0
C[Si](C)(C)[C@@H]1C[C@@H]2CCSC[C@H]2[C@H](CNc2cnn[nH]2)S1	73

## C4H4N4O3 (±0.9 kJ/mol)

isomer	enthalpy above the lowest of these (kJ/mol)
O=C(O)c1nnc(/C=N\O)[nH]1	0
O=C(O)c1nnc(/C=N/O)[nH]1	3